One bond to hydrogen stretched or pressed, computed positions (bohr) and forces (hartree/bohr, ±0.00018). Atoms in the order of the SMILES, hydrogens last

molecule,bond,relaxed length (bohr),length (bohr),"force on H, away from its neighbour (hartree/bohr)",energy above the relaxed shape (hartree)
COC(=O)[C@H]1C(=O)NC(=O)[C@H]1O,O12–H19,1.822,1.677,0.0985,0.0065
N[C@H](C=O)Cc1ccccc1,C7–H18,2.045,2.249,-0.0539,0.0061
COC/C=C\C=N\C(F)(F)F,C1–H12,2.066,2.273,-0.0496,0.0057

COC(=O)[C@H]1C(=O)NC(=O)[C@H]1O:

C1: at (2.462, 4.436, -3.200); force (-0.0006, -0.0001, -0.0004)
O2: at (1.801, 1.812, -2.983); force (0.0003, 0.0003, 0.0000)
C3: at (1.223, 1.086, -0.648); force (-0.0002, -0.0001, -0.0005)
O4: at (1.272, 2.421, 1.191); force (0.0001, 0.0002, 0.0002)
C5: at (0.424, -1.664, -0.576); force (0.0000, -0.0001, 0.0005)
C6: at (1.604, -2.875, 1.765); force (-0.0013, 0.0004, -0.0002)
O7: at (3.729, -3.624, 2.005); force (0.0010, -0.0004, 0.0001)
N8: at (-0.243, -2.908, 3.630); force (0.0006, -0.0002, -0.0005)
C9: at (-2.535, -1.969, 2.836); force (-0.0011, 0.0007, 0.0004)
O10: at (-4.325, -1.402, 4.120); force (0.0006, -0.0005, -0.0001)
C11: at (-2.420, -1.808, -0.034); force (0.0012, -0.0006, -0.0009)
O12: at (-3.808, 0.229, -0.975); force (0.0674, -0.0240, -0.0656)
H13: at (0.895, 5.605, -2.572); force (0.0001, -0.0002, -0.0001)
H14: at (2.849, 4.736, -5.188); force (0.0000, 0.0000, 0.0004)
H15: at (4.118, 4.841, -2.058); force (0.0003, 0.0001, 0.0001)
H16: at (1.008, -2.635, -2.283); force (0.0001, 0.0000, -0.0002)
H17: at (0.153, -3.322, 5.445); force (-0.0002, 0.0001, 0.0002)
H18: at (-3.152, -3.602, -0.762); force (0.0000, 0.0001, -0.0001)
H19: at (-4.957, 0.612, 0.185); force (-0.0683, 0.0243, 0.0667)

N[C@H](C=O)Cc1ccccc1:

N1: at (-2.279, 3.288, 2.365); force (-0.0002, 0.0000, -0.0002)
C2: at (-3.370, 2.123, 0.144); force (-0.0002, 0.0003, 0.0002)
C3: at (-4.685, -0.378, 0.630); force (0.0002, 0.0004, -0.0009)
O4: at (-4.854, -1.360, 2.678); force (-0.0002, -0.0003, 0.0007)
C5: at (-1.387, 1.812, -1.955); force (-0.0006, -0.0001, -0.0004)
C6: at (0.799, 0.168, -1.176); force (0.0000, 0.0023, 0.0002)
C7: at (2.927, 1.217, -0.025); force (0.0018, 0.0493, 0.0064)
C8: at (4.919, -0.308, 0.757); force (0.0014, 0.0022, 0.0010)
C9: at (4.813, -2.907, 0.393); force (-0.0006, -0.0004, -0.0003)
C10: at (2.705, -3.974, -0.758); force (0.0002, 0.0004, 0.0001)
C11: at (0.716, -2.443, -1.534); force (0.0002, -0.0003, 0.0001)
H12: at (-0.929, 2.132, 3.077); force (0.0002, -0.0001, 0.0000)
H13: at (-3.611, 3.412, 3.732); force (-0.0001, 0.0000, 0.0002)
H14: at (-4.838, 3.379, -0.605); force (0.0001, -0.0001, 0.0001)
H15: at (-5.545, -1.272, -1.056); force (0.0001, 0.0000, 0.0000)
H16: at (-2.302, 1.012, -3.622); force (0.0000, 0.0000, 0.0001)
H17: at (-0.714, 3.691, -2.453); force (0.0002, 0.0000, 0.0001)
H18: at (3.023, 3.443, 0.283); force (-0.0024, -0.0533, -0.0074)
H19: at (6.555, 0.536, 1.644); force (-0.0003, -0.0003, -0.0002)
H20: at (6.364, -4.092, 0.995); force (0.0000, 0.0001, 0.0000)
H21: at (2.612, -5.991, -1.057); force (-0.0001, -0.0003, 0.0000)
H22: at (-0.913, -3.290, -2.440); force (0.0002, 0.0003, 0.0001)

COC/C=C\C=N\C(F)(F)F:

C1: at (-3.366, 2.609, 3.313); force (-0.0189, -0.0275, 0.0281)
O2: at (-1.459, 1.246, 2.040); force (-0.0026, 0.0011, 0.0024)
C3: at (0.389, 0.369, 3.726); force (0.0005, -0.0006, 0.0002)
C4: at (2.450, -1.080, 2.466); force (-0.0002, 0.0002, 0.0000)
C5: at (2.803, -1.685, 0.032); force (0.0000, 0.0001, -0.0004)
C6: at (1.172, -1.045, -2.090); force (0.0004, -0.0005, 0.0002)
N7: at (1.815, -1.810, -4.291); force (0.0000, 0.0001, 0.0001)
C8: at (0.211, -1.187, -6.333); force (0.0000, 0.0003, -0.0003)
F9: at (-0.605, -3.296, -7.440); force (0.0000, 0.0000, 0.0000)
F10: at (-1.853, 0.177, -5.751); force (0.0002, -0.0001, 0.0000)
F11: at (1.497, 0.141, -8.044); force (-0.0002, -0.0001, 0.0003)
H12: at (-4.433, 1.290, 4.825); force (0.0230, 0.0293, -0.0327)
H13: at (-4.707, 3.244, 1.897); force (-0.0011, -0.0014, 0.0009)
H14: at (-2.577, 4.247, 4.293); force (-0.0006, -0.0014, 0.0015)
H15: at (1.243, 1.963, 4.746); force (0.0000, 0.0002, 0.0001)
H16: at (-0.480, -0.850, 5.167); force (-0.0002, 0.0003, -0.0003)
H17: at (3.869, -1.730, 3.794); force (0.0000, 0.0001, 0.0001)
H18: at (4.461, -2.771, -0.472); force (0.0000, 0.0000, 0.0000)
H19: at (-0.524, 0.045, -1.740); force (-0.0002, 0.0001, -0.0001)